Calculated reaction enthalpies from bond strengths (isolated molecules, 298.15 K, bond dissociation enthalpies in kcal/mol, machine-learned potential, ±0.4 kcal/mol)

CC([SiH3])N=O + N (ammonia) -> CN (methylamine) + O=NC[SiH3]; broken C-C in CC([SiH3])N=O 58.6, N-H in N (ammonia) 107.2; formed C-N in CN (methylamine) 84.2, C-H in O=NC[SiH3] 69.1; ΔH 165.8 - 153.3 = 12.5 kcal/mol

CCCCN=O + C (methane) -> CCCC(C)N=O + [H][H] (hydrogen); broken C-H in CCCCN=O 69.1, C-H in C (methane) 104.7; formed C-C in CCCC(C)N=O 60.2, H-H in [H][H] (hydrogen) 104.1; ΔH 173.8 - 164.3 = 9.5 kcal/mol